Computed electron affinities of radicals (isolated molecules, 298.15 K, ±0.5 kcal/mol)

radical: anion, electron affinity (kcal/mol)
- CSCC([O])CC(C)(C)C: CSCC([O-])CC(C)(C)C, 53.0
- CSCC([O])CC(F)(F)F: CSCC([O-])CC(F)(F)F, 62.0
- CSCC([O])CC(N)=O: CSCC([O-])CC(N)=O, 70.2
- CSCC(O)[CH]C(N)=O: CSCC(O)[CH-]C(N)=O, 49.0
- CSCC(O)CC([NH])=O: CSCC(O)CC([NH-])=O, 79.8
- CSCC([O])CC1CC1: CSCC([O-])CC1CC1, 51.9
- CSCC([O])CCO: CSCC([O-])CCO, 65.4
- CSCC(O)CC[O]: CSCC(O)CC[O-], 58.5
- CSCC([O])CF: CSCC([O-])CF, 60.1